# Bonds broken and formed, calculated (gas phase, 298.15 K, bond dissociation enthalpies in kJ/mol, ±1.9 kJ/mol)

C#Cc1nc(F)cs1 + hydrogen, [H][H] -> Fc1cscn1 + acetylene, C#C; broken C-C in C#Cc1nc(F)cs1 576, H-H in hydrogen, [H][H] 435; formed C-H in Fc1cscn1 472, C-H in acetylene, C#C 557; ΔH 1011 - 1029 = -18 kJ/mol